## Calculated bonds broken and formed (isolated molecules, 298.15 K, bond dissociation enthalpies in kcal/mol, machine-learned potential, ±0.5 kcal/mol)

CCOc1cnoc1C + Cl -> Cc1oncc1OC(C)Cl + [H][H]: ΔH 11.4 kcal/mol
  broken: C-H in CCOc1cnoc1C 96.0, Cl-H in Cl 103.0
  formed: C-Cl in Cc1oncc1OC(C)Cl 83.5, H-H in [H][H] 104.1